Calculated forces (±0.2 kcal/mol/Å), one bond to hydrogen stretched or pressed. Atoms in the order of the SMILES, hydrogens last

| molecule | bond | relaxed length (Å) | length (Å) | force on H, away from its neighbour (kcal/mol/Å) | energy above the relaxed shape (kcal/mol) |
| --- | --- | --- | --- | --- | --- |
| COc1ccc(P(C)(C)=O)cc1 | C9–H23 | 1.090 | 1.198 | -61.0 | 3.6 |
| COCC[C@@H](O)[C@@H](O)Cl | C7–H19 | 1.085 | 0.955 | 150.2 | 8.6 |